## Bond dissociation enthalpies (computed, isolated molecules, 298.15 K, ±0.6 kcal/mol)

### NC(Cc1ccccc1)Cc1ccccc1

{"bond": "C-C", "radicals_formed": "N[CH]Cc1ccccc1 + benzyl radical ([CH2]c1ccccc1)", "bond_dissociation_enthalpy_kcal_per_mol": 72.5}
{"bond": "C-N", "radicals_formed": "amino radical ([NH2]) + [CH](Cc1ccccc1)Cc1ccccc1", "bond_dissociation_enthalpy_kcal_per_mol": 88.0}
{"bond": "C-H", "radicals_formed": "NC([CH]c1ccccc1)Cc1ccccc1 + hydrogen atom ([H])", "bond_dissociation_enthalpy_kcal_per_mol": 89.5}
{"bond": "C-H", "radicals_formed": "N[C](Cc1ccccc1)Cc1ccccc1 + hydrogen atom ([H])", "bond_dissociation_enthalpy_kcal_per_mol": 91.5}
{"bond": "N-H", "radicals_formed": "[NH]C(Cc1ccccc1)Cc1ccccc1 + hydrogen atom ([H])", "bond_dissociation_enthalpy_kcal_per_mol": 101.4}
{"bond": "C-C", "radicals_formed": "[CH2]C(N)Cc1ccccc1 + phenyl radical ([c]1ccccc1)", "bond_dissociation_enthalpy_kcal_per_mol": 104.8}
{"bond": "C-H", "radicals_formed": "NC(Cc1[c]cccc1)Cc1ccccc1 + hydrogen atom ([H])", "bond_dissociation_enthalpy_kcal_per_mol": 112.4}
{"bond": "C-H", "radicals_formed": "NC(Cc1c[c]ccc1)Cc1ccccc1 + hydrogen atom ([H])", "bond_dissociation_enthalpy_kcal_per_mol": 112.4}
{"bond": "C-H", "radicals_formed": "NC(Cc1cc[c]cc1)Cc1ccccc1 + hydrogen atom ([H])", "bond_dissociation_enthalpy_kcal_per_mol": 112.8}

### CC(=O)OC=CN(C)CCc1ccccc1

{"bond": "C-O", "radicals_formed": "acetyl radical (C[C]=O) + CN(C=C[O])CCc1ccccc1", "bond_dissociation_enthalpy_kcal_per_mol": 59.4}
{"bond": "C-N", "radicals_formed": "CC(=O)OC=C[N]CCc1ccccc1 + methyl radical ([CH3])", "bond_dissociation_enthalpy_kcal_per_mol": 65.1}
{"bond": "C-N", "radicals_formed": "C[N]C=COC(C)=O + [CH2]Cc1ccccc1", "bond_dissociation_enthalpy_kcal_per_mol": 66.8}
{"bond": "C-C", "radicals_formed": "[CH2]N(C)C=COC(C)=O + benzyl radical ([CH2]c1ccccc1)", "bond_dissociation_enthalpy_kcal_per_mol": 68.8}
{"bond": "C-H", "radicals_formed": "CC(=O)OC=CN(C)C[CH]c1ccccc1 + hydrogen atom ([H])", "bond_dissociation_enthalpy_kcal_per_mol": 89.5}
{"bond": "C-H", "radicals_formed": "[CH2]N(C=COC(C)=O)CCc1ccccc1 + hydrogen atom ([H])", "bond_dissociation_enthalpy_kcal_per_mol": 91.1}
{"bond": "C-H", "radicals_formed": "CC(=O)OC=CN(C)[CH]Cc1ccccc1 + hydrogen atom ([H])", "bond_dissociation_enthalpy_kcal_per_mol": 94.1}
{"bond": "C-C", "radicals_formed": "methyl radical ([CH3]) + CN(C=CO[C]=O)CCc1ccccc1", "bond_dissociation_enthalpy_kcal_per_mol": 94.7}
{"bond": "C-N", "radicals_formed": "[CH]=COC(C)=O + C[N]CCc1ccccc1", "bond_dissociation_enthalpy_kcal_per_mol": 95.4}
{"bond": "C-H", "radicals_formed": "[CH2]C(=O)OC=CN(C)CCc1ccccc1 + hydrogen atom ([H])", "bond_dissociation_enthalpy_kcal_per_mol": 97.9}
{"bond": "C-O", "radicals_formed": "CC([O])=O + [CH]=CN(C)CCc1ccccc1", "bond_dissociation_enthalpy_kcal_per_mol": 99.7}
{"bond": "C-C", "radicals_formed": "[CH2]CN(C)C=COC(C)=O + phenyl radical ([c]1ccccc1)", "bond_dissociation_enthalpy_kcal_per_mol": 103.4}
{"bond": "C-H", "radicals_formed": "CC(=O)OC=[C]N(C)CCc1ccccc1 + hydrogen atom ([H])", "bond_dissociation_enthalpy_kcal_per_mol": 103.5}
{"bond": "C-H", "radicals_formed": "CC(=O)OC=CN(C)CCc1[c]cccc1 + hydrogen atom ([H])", "bond_dissociation_enthalpy_kcal_per_mol": 112.5}
{"bond": "C-H", "radicals_formed": "CC(=O)OC=CN(C)CCc1c[c]ccc1 + hydrogen atom ([H])", "bond_dissociation_enthalpy_kcal_per_mol": 112.5}
{"bond": "C-H", "radicals_formed": "CC(=O)OC=CN(C)CCc1cc[c]cc1 + hydrogen atom ([H])", "bond_dissociation_enthalpy_kcal_per_mol": 112.9}
{"bond": "C-H", "radicals_formed": "CC(=O)O[C]=CN(C)CCc1ccccc1 + hydrogen atom ([H])", "bond_dissociation_enthalpy_kcal_per_mol": 113.2}